Conformers (calculated, gas phase, atoms numbered as in the SMILES, hydrogens last, ±0.1 kcal/mol)

OCC[C@@H]1c2ocnc2CN[C@H]1Br:

conformer: shape, energy above the lowest (kcal/mol)
1: H14-O1-C2-C3 86°; O1-C2-C3-C4 -54°; C2-C3-C4-C5 -51°, 0.00
2: H14-O1-C2-C3 171°; O1-C2-C3-C4 -61°; C2-C3-C4-C5 -64°, 0.39
3: H14-O1-C2-C3 76°; O1-C2-C3-C4 -59°; C2-C3-C4-C5 78°; hydrogen bond O1-H···N11 2.21 Å, 0.84
4: H14-O1-C2-C3 -72°; O1-C2-C3-C4 77°; C2-C3-C4-C5 -68°, 0.97
5: H14-O1-C2-C3 -69°; O1-C2-C3-C4 -71°; C2-C3-C4-C5 -171°, 0.97

C[C@@](O)(c1cncnn1)N1CCCN[C@@]1(CO)[N+](=O)[O-]:

1: C1-C2-O3-H24 108°; C1-C2-C4-C5 71°; C1-C2-N10-C11 -175°; N14-C15-C16-O17 -74°; C15-C16-O17-H36 -73°; hydrogen bond O3-H···N9 1.97 Å; hydrogen bond O17-H···O3 1.91 Å, 0.00
2: C1-C2-O3-H24 -71°; C1-C2-C4-C5 -115°; C1-C2-N10-C11 -48°; N14-C15-C16-O17 -65°; C15-C16-O17-H36 48°; hydrogen bond O3-H···O19 1.90 Å, 1.53
3: C1-C2-O3-H24 106°; C1-C2-C4-C5 72°; C1-C2-N10-C11 178°; N14-C15-C16-O17 39°; C15-C16-O17-H36 73°; C2 on N10 equatorial; C16 on C15 axial; N18 on C15 equatorial; hydrogen bond O3-H···N9 1.99 Å; hydrogen bond N14-H···O17 2.23 Å; hydrogen bond O17-H···O20 2.11 Å, 2.49
4: C1-C2-O3-H24 -64°; C1-C2-C4-C5 -154°; C1-C2-N10-C11 -72°; N14-C15-C16-O17 -178°; C15-C16-O17-H36 -44°; C2 on N10 axial; C16 on C15 equatorial; N18 on C15 axial; hydrogen bond O3-H···O17 1.84 Å; hydrogen bond O17-H···O19 2.02 Å, 2.58
5: C1-C2-O3-H24 -101°; C1-C2-C4-C5 -108°; C1-C2-N10-C11 -166°; N14-C15-C16-O17 -72°; C15-C16-O17-H36 54°; hydrogen bond O3-H···O17 1.86 Å, 4.16